Computed forces (eV/Å, ±0.009) and positions (Å), a distorted molecule. Atoms in the order of the SMILES, hydrogens last

**CC#CC/C(O)=C/NC(C)=O**

Energy above the relaxed shape: 4.789 eV

Forces:
C1 -9.458 -1.476 2.665
C2 -0.695 -3.789 7.095
C3 2.814 8.558 -12.906
C4 -2.678 -1.962 5.764
C5 0.224 -1.906 0.587
O6 7.593 0.510 -2.003
C7 -0.842 4.103 -2.938
N8 5.684 -8.641 -2.251
C9 0.070 4.633 1.365
C10 -3.338 -6.790 0.820
O11 -0.518 -0.475 -1.072
H12 6.969 3.063 1.464
H13 1.212 -0.821 -0.273
H14 0.569 -1.481 -3.338
H15 0.117 -0.773 0.130
H16 -0.435 -0.457 0.324
H17 -5.858 -0.201 1.235
H18 -1.197 -1.655 3.231
H19 -1.119 3.814 -0.131
H20 0.025 4.584 -1.663
H21 0.212 0.279 1.621
H22 0.649 0.885 0.273

Positions:
C1 2.805 1.026 -3.530
C2 2.307 0.114 -2.413
C3 2.094 -0.573 -1.275
C4 1.823 -1.380 -0.268
C5 0.593 -0.866 0.646
O6 0.394 -1.656 1.747
C7 -0.262 0.068 0.264
N8 -1.527 0.662 0.977
C9 -2.250 -0.207 1.740
C10 -3.305 0.689 2.276
O11 -2.009 -1.310 2.180
H12 3.601 1.442 -3.263
H13 1.980 1.822 -3.561
H14 2.679 0.446 -4.339
H15 1.487 -2.337 -0.622
H16 2.727 -1.450 0.349
H17 -0.457 -1.749 1.950
H18 0.063 0.658 -0.804
H19 -1.569 1.585 0.838
H20 -3.398 1.601 1.938
H21 -3.357 0.576 3.316
H22 -4.249 0.123 1.972